**Calculated conformers of OC[C@@H]1C[C@@H](Br)CCC[C@@H]1Cl (gas phase, atoms numbered as in the SMILES, hydrogens last, machine-learned potential, ±0.1 kcal/mol)**

{"conformer": "1", "shape": "H12-O1-C2-C3 -174°; O1-C2-C3-C4 -179°", "relative_energy_kcal_per_mol": 0.00}
{"conformer": "2", "shape": "H12-O1-C2-C3 -54°; O1-C2-C3-C4 -58°", "relative_energy_kcal_per_mol": 1.01}
{"conformer": "3", "shape": "H12-O1-C2-C3 71°; O1-C2-C3-C4 -173°", "relative_energy_kcal_per_mol": 1.06}
{"conformer": "4", "shape": "H12-O1-C2-C3 82°; O1-C2-C3-C4 72°", "relative_energy_kcal_per_mol": 1.68}
{"conformer": "5", "shape": "H12-O1-C2-C3 169°; O1-C2-C3-C4 -67°", "relative_energy_kcal_per_mol": 1.80}